Enthalpies of isomers (computed, gas phase, 298.15 K)

**C8H13NO3 (±0.2 kcal/mol)**

{"isomer": "COC[C@@H](C=O)/C=C\\NC(C)=O", "enthalpy_above_the_lowest_of_these_kcal_per_mol": 0.0}
{"isomer": "COC[C@@H](C=O)/C=C/NC(C)=O", "enthalpy_above_the_lowest_of_these_kcal_per_mol": 3.0}

**C14H19N3O3S (±0.9 kcal/mol)**

{"isomer": "COC(=O)[C@@H](NC(=O)c1cnccn1)[C@H](C)[C@H]1CCSC1", "enthalpy_above_the_lowest_of_these_kcal_per_mol": 0.0}
{"isomer": "CC(=O)N[C@@H]1CC[C@H]1NC(=O)[C@H](CO)c1ccc(S)cn1", "enthalpy_above_the_lowest_of_these_kcal_per_mol": 4.4}
{"isomer": "NC(=O)c1ccc(S(=O)(=O)[C@@H]2NC[C@@H]3CCC[C@@H]3N2)cc1", "enthalpy_above_the_lowest_of_these_kcal_per_mol": 11.2}
{"isomer": "CCOc1nc(SCc2cc(C(C)(C)C)on2)ncc1O", "enthalpy_above_the_lowest_of_these_kcal_per_mol": 38.8}
{"isomer": "CO[C@@H](NN)Sc1nccc2cc(CCO)c(CO)cc12", "enthalpy_above_the_lowest_of_these_kcal_per_mol": 49.0}

**C11H20S (±0.5 kcal/mol)**

{"isomer": "CC[C@@H]1CC[C@H]2CCCS[C@@H]2C1", "enthalpy_above_the_lowest_of_these_kcal_per_mol": 0.0}
{"isomer": "C1CC[C@@H]2CCCC[C@@H]2CSC1", "enthalpy_above_the_lowest_of_these_kcal_per_mol": 12.1}
{"isomer": "C1CC[C@@H]2CCSCC[C@H]2CC1", "enthalpy_above_the_lowest_of_these_kcal_per_mol": 14.6}
{"isomer": "CC(C)(C)[C@@H]1CC[C@]2(C)C[C@@H]2S1", "enthalpy_above_the_lowest_of_these_kcal_per_mol": 26.2}
{"isomer": "C=CC1(SC)CCCCCCC1", "enthalpy_above_the_lowest_of_these_kcal_per_mol": 32.5}